**Calculated geometry (isolated molecules, Å, at the energy minimum)**

27
C12H13NO
C 0.35 0.54 1.39
C -2.82 0.09 -2.83
C -0.87 1.50 -2.62
C 1.26 0.93 0.31
H -0.31 2.37 -2.94
H 1.67 1.26 2.99
H -0.09 1.15 3.48
H -3.76 -0.14 -3.30
O 3.07 -0.66 2.14
H 2.27 1.18 0.60
C 0.70 -0.59 2.36
H -0.12 -1.22 2.66
C -2.09 1.21 -3.22
C 2.02 -1.27 2.21
C -0.36 0.69 -1.60
C -1.09 -0.44 -1.23
H -0.69 -1.11 -0.48
H 2.82 -3.12 1.94
H 1.69 1.42 -1.67
C -2.31 -0.74 -1.83
N 1.97 -2.62 2.15
H -2.86 -1.62 -1.53
C 0.93 1.03 -0.99
H -2.47 1.86 -4.00
H 1.09 -3.11 2.06
C 0.70 0.84 2.81
H -0.71 0.57 1.14
SMILES: NC(=O)[C@H]1C[C@H]1/C=C\c1ccccc1

16
C5H9BrO
H -2.09 -0.59 1.22
H -0.79 -1.61 -1.37
H 1.05 -1.96 0.35
H 2.31 0.12 0.17
C -0.81 -1.24 -0.35
H 0.31 -0.75 1.39
H 1.52 -0.20 -1.37
H 1.32 2.15 -0.78
Br -3.63 -1.20 -0.67
C -1.98 -0.97 0.22
C 0.68 1.42 -0.28
C 0.49 -1.03 0.35
H 0.07 2.62 1.14
O 0.51 1.77 1.09
H -0.28 1.39 -0.79
C 1.34 0.06 -0.32
SMILES: OCCC/C=C/Br

16
C5H9BrO
C -0.42 -1.22 1.02
C -0.83 0.99 -1.81
Br -0.29 -0.51 -2.83
H 0.19 -1.98 -0.66
C 0.91 0.71 0.01
H -0.04 0.66 1.96
O 0.22 -2.23 0.26
H -1.34 -0.90 0.52
H 1.64 1.48 0.28
H -0.70 -1.68 1.96
H 1.41 0.01 -0.66
H -0.68 2.23 -0.20
H -1.67 1.50 -2.25
H 1.37 -0.38 1.80
C 0.48 -0.03 1.28
C -0.25 1.36 -0.68
SMILES: OCCC/C=C\Br

25
C7H14O3Si
C -2.19 0.91 0.26
C 0.68 1.22 -0.73
H -2.53 1.80 -0.27
H 0.00 -2.81 -2.60
C 0.65 -0.04 -1.51
O 2.80 -2.69 -1.66
H -0.82 2.67 2.67
H -0.43 3.54 1.19
H -0.30 -2.58 -0.89
C 0.11 -0.39 1.82
O 1.68 -0.87 -1.13
C -0.18 2.66 1.79
Si -0.42 1.09 0.82
H -2.85 0.76 1.12
H -0.45 -0.43 2.75
H 1.17 -0.35 2.06
H 0.85 2.76 2.13
H 1.69 1.45 -0.42
C 0.42 -2.95 -1.60
H -2.30 0.06 -0.41
C 1.72 -2.21 -1.51
H 0.29 2.03 -1.35
H -0.07 -1.32 1.28
O -0.15 -0.33 -2.36
H 0.63 -4.00 -1.43
SMILES: CC(=O)OC(=O)C[Si](C)(C)C

27
C13H13F
C -0.80 -1.85 -1.05
C -1.55 0.55 -1.14
C 1.65 -0.03 2.89
C 1.01 -1.07 2.10
H -1.11 -2.77 -1.54
C -1.01 -0.61 -3.17
H 0.66 1.74 2.19
C 1.67 1.37 2.36
H -2.18 2.60 -1.38
C -1.70 1.67 -3.24
C -1.84 1.70 -1.86
H 1.01 -2.07 2.53
H -0.70 -1.51 -3.68
H -0.03 -2.96 0.54
H -1.20 0.55 -4.99
F -1.97 2.78 -3.94
H 2.69 0.41 4.68
H 2.18 -1.36 4.45
H -1.69 0.55 -0.07
H 2.17 2.04 3.06
C 0.44 -0.88 0.89
C -1.29 0.54 -3.91
C -0.16 -1.96 0.13
H 0.44 0.11 0.45
C 2.21 -0.34 4.07
H 2.20 1.42 1.40
C -1.12 -0.61 -1.78
SMILES: C=C(C)/C=C/C=C\c1ccc(F)cc1

25
C7H11FN4O2
H 3.66 1.76 -0.67
H -0.64 3.52 -0.25
C 3.58 1.14 0.23
H -4.03 -1.19 -0.47
N 1.18 1.42 0.31
N -1.00 3.09 0.59
H -2.01 1.31 0.59
H 3.68 1.80 1.09
H 4.13 -0.69 0.21
H -3.49 -2.73 0.23
C -0.05 0.89 0.31
C -1.97 -1.66 -0.84
N -1.12 1.71 0.34
H -0.29 3.22 1.30
O -1.53 -0.99 0.35
C -3.41 -2.07 -0.63
C -0.26 -0.51 0.28
O 4.58 0.16 0.24
H -3.77 -2.59 -1.51
C 2.19 0.55 0.26
H -1.86 -0.98 -1.69
F 0.78 -2.59 0.24
C 0.88 -1.27 0.25
N 2.11 -0.77 0.23
H -1.33 -2.53 -1.01
SMILES: CCOc1c(F)nc(CO)nc1NN